Computed geometry and vibrations (isolated molecules, Å, at the energy minimum):

CO/C(COc1ccccc1)=N\CC(F)F, C11H13F2NO2

29
C11H13F2NO2
C 1.626 1.028 3.374
C 1.269 1.736 2.239
C 1.541 1.461 -2.000
H 2.052 1.487 -1.043
C 0.271 1.242 1.399
H -0.913 -1.569 -3.323
C 0.995 -0.176 3.682
C -0.370 0.043 1.692
H 2.400 1.416 4.021
O -0.004 2.023 0.306
H -1.131 -0.365 1.044
H 1.007 2.396 -2.154
O 0.661 0.336 -2.073
H -1.898 1.289 -0.147
H 1.744 2.673 1.986
C -0.954 1.547 -0.625
F -1.596 -3.404 -0.708
C -0.511 0.333 -1.408
H 1.277 -0.730 4.564
H -0.491 -1.592 3.063
H -1.125 2.381 -1.305
H -2.839 -2.702 -2.086
C -0.863 -1.799 -2.257
C 0.003 -0.657 2.840
C -1.786 -2.952 -1.974
H 2.254 1.315 -2.804
F -1.492 -3.983 -2.813
H 0.159 -2.109 -2.030
N -1.288 -0.667 -1.459

Vibrational wavenumbers, cm⁻¹: 17, 26, 42, 53, 81, 104, 116, 169, 197, 216, 237, 265, 300, 346, 358, 421, 463, 474, 511, 520, 561, 578, 609, 625, 705, 750, 767, 797, 822, 842, 905, 912, 983, 1000, 1015, 1020, 1044, 1069, 1091, 1103, 1106, 1116, 1138, 1167, 1171, 1181, 1201, 1206, 1249, 1261, 1293, 1331, 1334, 1342, 1365, 1399, 1403, 1454, 1468, 1489, 1493, 1501, 1506, 1516, 1535, 1639, 1651, 1738, 3039, 3061, 3069, 3088, 3114, 3123, 3147, 3168, 3185, 3193, 3202, 3212, 3220
Zero-point energy: 605.2 kJ/mol
Entropy at 298.15 K (vibrations below 60 cm^-1 counted as 60): 526.1 J/(mol K)
Rotational constants (GHz): 0.756, 0.304, 0.239

CO/C(COc1ccccc1)=N/CC1CC1, C13H17NO2

33
C13H17NO2
H 2.679 -2.278 -2.230
C 2.272 -1.588 -1.506
H 0.944 1.640 -1.641
C 2.188 0.542 2.700
C -2.535 -1.113 1.401
H -2.510 0.481 -2.107
H 0.363 -1.296 -0.416
H 2.834 -1.484 -0.591
C -0.199 2.269 0.504
C -1.770 0.590 -0.108
C -3.293 -1.687 0.393
H 2.696 1.408 -1.640
H 0.161 -2.070 -2.052
H 2.116 0.584 3.782
H -1.180 0.449 1.965
H -3.876 -1.544 -1.672
O 1.084 1.304 2.217
O -1.055 1.698 -0.465
C -3.288 -1.109 -0.876
C 1.746 0.972 -1.323
H 3.126 0.970 2.357
C -2.532 0.023 -1.129
H -3.881 -2.572 0.588
H 1.509 -0.269 -3.094
H -0.743 2.517 1.415
H 0.163 3.191 0.054
H 2.123 -0.485 2.347
C 1.578 -0.361 -2.017
C -1.769 0.029 1.164
C 0.986 1.390 0.870
H -2.531 -1.549 2.390
N 1.821 0.815 0.119
C 0.774 -1.466 -1.400

Vibrational wavenumbers, cm⁻¹: 25, 44, 56, 71, 85, 99, 158, 189, 201, 244, 247, 285, 304, 322, 360, 420, 430, 485, 518, 545, 569, 582, 624, 703, 720, 765, 774, 799, 801, 813, 839, 860, 887, 906, 980, 986, 997, 1004, 1015, 1044, 1054, 1058, 1072, 1079, 1094, 1105, 1113, 1139, 1157, 1170, 1186, 1200, 1203, 1226, 1239, 1255, 1262, 1292, 1316, 1352, 1364, 1392, 1410, 1416, 1463, 1477, 1489, 1492, 1505, 1507, 1511, 1516, 1535, 1639, 1652, 1745, 3027, 3055, 3064, 3071, 3123, 3134, 3146, 3148, 3159, 3169, 3184, 3190, 3205, 3212, 3220, 3232, 3244
Zero-point energy: 735.9 kJ/mol
Entropy at 298.15 K (vibrations below 60 cm^-1 counted as 60): 518.7 J/(mol K)
Rotational constants (GHz): 0.678, 0.442, 0.359

CO/C(COc1ccccc1)=N\CCl, C10H12ClNO2

26
C10H12ClNO2
C 1.089 1.142 0.274
H 1.071 -0.207 -2.058
C 0.482 -0.947 -1.519
C -1.577 -2.298 -0.085
C 1.880 -0.554 1.808
O 1.037 -1.244 -0.255
H 0.638 1.436 -0.662
Cl -2.999 1.935 -0.674
H 2.640 0.144 3.677
C -2.584 1.037 -2.174
O -1.884 -1.093 -0.794
H -3.291 0.213 -2.238
C 1.422 2.116 1.215
H -1.054 -2.072 0.839
H 2.226 2.536 3.159
C 2.206 0.428 2.729
H 0.515 -1.887 -2.070
C 1.977 1.772 2.438
N -1.212 0.609 -2.155
H -0.980 -2.975 -0.690
C -0.940 -0.436 -1.482
C 1.322 -0.194 0.581
H -2.730 1.739 -2.985
H 1.233 3.154 0.979
H -2.539 -2.752 0.128
H 2.053 -1.601 2.014

Vibrational wavenumbers, cm⁻¹: 23, 32, 49, 66, 104, 119, 173, 202, 238, 267, 288, 337, 350, 421, 469, 498, 518, 566, 611, 625, 705, 716, 748, 766, 797, 816, 842, 912, 983, 988, 1000, 1015, 1023, 1045, 1071, 1101, 1111, 1126, 1171, 1180, 1202, 1206, 1248, 1254, 1294, 1319, 1337, 1346, 1366, 1400, 1488, 1493, 1499, 1505, 1510, 1515, 1535, 1640, 1651, 1713, 3063, 3067, 3086, 3123, 3152, 3170, 3171, 3185, 3193, 3203, 3212, 3218
Zero-point energy: 546.9 kJ/mol
Entropy at 298.15 K (vibrations below 60 cm^-1 counted as 60): 491.7 J/(mol K)
Rotational constants (GHz): 0.878, 0.417, 0.334

CO/C(COc1ccccc1)=N/CSC, C11H15NO2S

30
C11H15NO2S
O 0.794 -2.497 -0.343
H 0.839 -3.336 1.555
N 0.872 -0.789 1.160
H 0.025 -4.255 0.252
H -1.911 3.729 -2.009
H 0.483 1.249 1.333
S 1.717 0.628 3.280
H -2.863 -0.417 -2.487
H 1.626 -1.131 -2.063
H -0.560 -1.030 -1.922
H -0.244 -0.714 3.597
C -0.840 0.013 -1.942
C -2.547 1.694 -2.288
C 1.123 -1.236 0.006
C 0.094 0.253 3.960
H 0.195 0.223 5.042
H 2.872 -0.495 -0.983
C 1.799 -0.543 -1.161
C 0.186 -3.275 0.688
H 2.180 0.896 0.999
H -0.758 -2.826 0.990
H 0.424 3.113 -1.441
C 1.294 0.546 1.530
H -3.566 1.954 -2.534
C 0.078 1.017 -1.650
C -0.311 2.356 -1.673
O 1.388 0.796 -1.329
C -2.151 0.365 -2.261
H -0.623 1.025 3.688
C -1.617 2.689 -1.993

Vibrational wavenumbers, cm⁻¹: 15, 36, 48, 65, 85, 109, 151, 164, 171, 202, 223, 238, 284, 304, 324, 394, 419, 426, 488, 517, 563, 572, 623, 695, 707, 734, 766, 793, 799, 839, 860, 903, 906, 978, 981, 998, 999, 1014, 1019, 1044, 1064, 1091, 1108, 1114, 1171, 1187, 1199, 1227, 1245, 1256, 1261, 1306, 1324, 1349, 1356, 1363, 1413, 1461, 1473, 1478, 1490, 1491, 1496, 1503, 1509, 1535, 1639, 1651, 1740, 3033, 3045, 3056, 3061, 3093, 3118, 3134, 3135, 3152, 3171, 3185, 3192, 3204, 3211, 3216
Zero-point energy: 645.7 kJ/mol
Entropy at 298.15 K (vibrations below 60 cm^-1 counted as 60): 529.0 J/(mol K)
Rotational constants (GHz): 0.688, 0.346, 0.288

CO/C(CP(C)C)=N/CC(C)(C)C, C10H22NOP

35
C10H22NOP
H 1.318 1.713 0.240
H -1.290 1.021 -1.895
C 2.341 1.417 0.479
H 1.046 -0.696 -0.792
C 1.049 -0.626 2.032
H -2.577 -1.608 -2.877
N -0.706 -0.247 0.301
H 2.968 2.308 0.516
H 1.592 1.494 4.167
C 0.152 -1.922 -2.975
C -0.234 -0.106 1.469
H -1.978 1.859 1.122
C 1.787 1.894 3.172
H 2.538 2.677 3.264
P 2.476 0.571 2.104
H 1.388 -1.487 1.458
C -0.667 -1.046 -2.031
C -0.721 0.381 -2.568
H 0.284 0.796 -2.669
H 0.864 2.318 2.780
C 0.020 -1.056 -0.664
H -2.670 -1.007 -1.214
C -2.080 -1.607 -1.906
H 0.082 -2.094 -0.314
H -2.540 1.707 2.813
C -2.142 1.177 1.955
H 0.886 -0.953 3.059
H -2.826 0.395 1.632
H -1.195 0.401 -3.551
O -0.909 0.615 2.395
H -0.296 -1.937 -3.969
H 0.200 -2.950 -2.611
H 1.173 -1.547 -3.071
H 2.725 0.777 -0.314
H -2.059 -2.633 -1.535

Vibrational wavenumbers, cm⁻¹: 6, 27, 56, 82, 101, 117, 176, 187, 199, 215, 224, 235, 239, 256, 267, 272, 285, 292, 325, 344, 354, 403, 407, 469, 505, 560, 672, 696, 724, 762, 769, 776, 836, 866, 922, 924, 937, 945, 954, 954, 962, 972, 1049, 1058, 1071, 1107, 1174, 1184, 1217, 1221, 1244, 1253, 1300, 1317, 1323, 1332, 1335, 1386, 1397, 1400, 1425, 1454, 1464, 1465, 1473, 1477, 1479, 1482, 1484, 1489, 1492, 1495, 1508, 1510, 1512, 1527, 1720, 2984, 3020, 3022, 3024, 3027, 3035, 3037, 3051, 3065, 3092, 3095, 3096, 3103, 3112, 3116, 3121, 3124, 3125, 3125, 3127, 3134, 3162
Zero-point energy: 812.9 kJ/mol
Entropy at 298.15 K (vibrations below 60 cm^-1 counted as 60): 548.9 J/(mol K)
Rotational constants (GHz): 1.017, 0.401, 0.336